Geometry and vibrations (calculated, gas phase, Å, at the energy minimum):

**CN(C)c1c[nH]cn1, C5H9N3**

17
CN(C)c1c[nH]cn1
C -0.13 -1.84 -1.01
H 0.94 -2.00 -1.12
C 0.03 1.31 0.84
H -2.25 -0.40 0.12
N 1.19 1.64 1.52
H -2.32 -0.60 -1.64
H 3.16 0.82 1.48
C -1.80 -0.09 -0.83
N -0.39 -0.41 -0.91
H -0.48 -2.38 -0.13
C 0.38 0.26 0.03
H -1.94 0.98 -0.96
N 1.71 -0.06 0.20
C 2.15 0.79 1.10
H 1.29 2.37 2.19
H -0.89 1.83 1.00
H -0.64 -2.23 -1.89

Frequencies (harmonic, cm-1): 79, 169, 220, 231, 267, 379, 386, 470, 508, 622, 645, 658, 739, 829, 933, 947, 1012, 1082, 1094, 1129, 1145, 1182, 1223, 1234, 1290, 1363, 1373, 1442, 1466, 1490, 1496, 1504, 1506, 1522, 1537, 1624, 2957, 2971, 3080, 3094, 3129, 3164, 3264, 3295, 3688
Zero-point energy: 3.933 eV
Entropy at 298.15 K (vibrations below 60 cm^-1 counted as 60): 358.4 J/(mol K)
Rotational constants (GHz): 4.653, 1.646, 1.257

**COC(=O)[C@H](OC(=O)n1nnnc1OC(F)(F)F)C(C)=O, C8H7F3N4O6**

28
COC(=O)[C@H](OC(=O)n1nnnc1OC(F)(F)F)C(C)=O
H -0.05 1.84 -1.53
F 3.32 -2.34 3.54
N -0.57 0.24 2.75
H -3.25 0.15 -0.40
O -0.82 -1.26 -1.46
O 2.72 -0.65 2.21
C 0.53 0.41 0.57
H -0.05 -0.75 -5.04
F 4.76 -1.31 2.32
C -0.65 -0.18 -1.95
C 1.51 -0.40 2.73
N 1.09 -0.57 3.94
C -0.79 1.13 -1.19
O -0.66 0.87 0.21
N 0.52 0.10 1.95
C 3.68 -1.17 3.06
H -4.23 1.58 -0.85
C -3.27 1.24 -0.48
F 3.94 -0.34 4.05
H 0.51 -1.77 -3.68
C -2.20 1.70 -1.41
O -0.37 0.06 -3.23
H -3.09 1.62 0.52
N -0.22 -0.15 3.91
H -1.22 -1.65 -4.04
O -2.37 2.45 -2.34
C -0.28 -1.12 -4.05
O 1.50 0.29 -0.12

Frequencies (harmonic, cm-1): 14, 24, 34, 44, 46, 60, 81, 98, 100, 116, 145, 156, 163, 172, 202, 216, 257, 279, 307, 344, 363, 388, 421, 452, 488, 516, 527, 565, 614, 625, 695, 700, 719, 724, 756, 776, 804, 839, 888, 932, 934, 980, 1010, 1024, 1055, 1091, 1108, 1150, 1185, 1199, 1214, 1216, 1234, 1254, 1283, 1288, 1314, 1364, 1368, 1387, 1404, 1470, 1478, 1481, 1498, 1504, 1506, 1608, 1792, 1809, 1852, 3051, 3073, 3123, 3133, 3159, 3174, 3195
Zero-point energy: 4.874 eV
Entropy at 298.15 K (vibrations below 60 cm^-1 counted as 60): 623.4 J/(mol K)
Rotational constants (GHz): 0.595, 0.158, 0.136

**C/C=C/C(=O)CC(=O)OC, C7H10O3**

20
C/C=C/C(=O)CC(=O)OC
H -1.95 -0.43 -1.08
O 1.22 -1.02 -1.51
H 2.59 0.53 -1.40
H -0.50 -0.87 2.48
O -0.80 -2.68 0.72
H -1.08 1.21 0.30
C -0.86 0.84 1.29
C 2.39 -0.35 -2.00
C -0.73 1.87 2.37
H 2.26 -0.06 -3.03
H 3.20 -1.07 -1.90
C 0.11 -0.28 -1.54
C -1.07 -1.06 -1.00
H 0.06 2.58 2.12
O 0.06 0.85 -1.95
H -0.49 1.41 3.33
H -1.65 2.44 2.47
C -0.85 -1.50 0.44
H -1.20 -1.96 -1.59
C -0.71 -0.47 1.49

Frequencies (harmonic, cm-1): 24, 66, 94, 115, 147, 162, 186, 216, 229, 291, 356, 411, 503, 515, 590, 645, 755, 813, 877, 891, 964, 973, 1010, 1063, 1074, 1126, 1168, 1186, 1219, 1261, 1299, 1305, 1340, 1352, 1417, 1469, 1480, 1488, 1494, 1497, 1507, 1695, 1737, 1791, 3038, 3067, 3089, 3101, 3132, 3150, 3154, 3166, 3175, 3185
Zero-point energy: 4.405 eV
Entropy at 298.15 K (vibrations below 60 cm^-1 counted as 60): 439.1 J/(mol K)
Rotational constants (GHz): 1.605, 0.950, 0.728

**CC(=O)CC(=O)CCC(=O)C(=O)O, C8H10O5**

23
CC(=O)CC(=O)CCC(=O)C(=O)O
C 0.21 -0.11 1.91
H -1.68 0.64 -2.44
O -1.07 -1.77 -2.08
H 1.42 -2.25 -2.24
H -0.55 1.85 1.87
C 0.89 -0.05 3.29
C -0.91 0.84 1.66
H 1.80 -0.60 -1.68
H -1.79 -0.30 0.03
C -0.23 -0.90 -2.22
H -0.01 1.15 -2.87
H -2.29 1.38 0.09
C -0.63 0.57 -2.19
C -0.39 1.08 -0.78
O 1.88 -0.92 3.42
H 1.54 -0.89 -3.39
O 0.53 0.71 4.15
H -1.69 0.64 2.40
C -1.44 0.71 0.24
H 1.94 -1.40 2.58
O 0.62 -0.93 1.11
C 1.23 -1.19 -2.39
O 0.60 1.72 -0.49

Frequencies (harmonic, cm-1): 22, 40, 42, 61, 79, 122, 129, 138, 198, 237, 284, 351, 377, 384, 433, 490, 502, 538, 584, 622, 668, 701, 723, 778, 796, 814, 914, 940, 982, 996, 1042, 1057, 1096, 1115, 1188, 1198, 1234, 1253, 1268, 1283, 1379, 1400, 1406, 1430, 1441, 1461, 1467, 1477, 1484, 1760, 1764, 1786, 1844, 3044, 3049, 3066, 3076, 3095, 3109, 3116, 3150, 3170, 3672
Zero-point energy: 4.794 eV
Entropy at 298.15 K (vibrations below 60 cm^-1 counted as 60): 496.5 J/(mol K)
Rotational constants (GHz): 1.443, 0.452, 0.405

**[N-]=[N+]=NC[N+](=O)[O-], CH2N4O2**

9
[N-]=[N+]=NC[N+](=O)[O-]
H 1.16 0.59 -0.55
O -0.39 -0.92 -2.15
N -0.64 1.72 2.08
N 0.35 -0.25 1.22
C 0.66 -0.30 -0.17
O -1.63 -0.03 -0.60
N -0.17 0.82 1.59
N -0.58 -0.44 -1.05
H 1.25 -1.18 -0.37

Frequencies (harmonic, cm-1): 49, 93, 236, 316, 463, 557, 584, 645, 754, 902, 992, 1078, 1267, 1315, 1351, 1402, 1488, 1632, 2202, 3076, 3199
Zero-point energy: 1.463 eV
Entropy at 298.15 K (vibrations below 60 cm^-1 counted as 60): 338.8 J/(mol K)
Rotational constants (GHz): 7.412, 1.830, 1.548